Conformers of CS(=O)(=O)CS(=O)(=O)[C@H]1CCCC[C@H](NO)C1, calculated (isolated molecules, atoms numbered as in the SMILES, hydrogens last, ±0.4 kJ/mol)

| conformer | shape | energy above the lowest (kJ/mol) |
| --- | --- | --- |
| 1 | C1-S2-C5-S6 -66°; S2-C5-S6-O7 171°; C5-S6-C9-C10 176°; C13-C14-N15-O16 -46°; C14-N15-O16-H34 -117°; hydrogen bond O16-H···O4 1.93 Å | 0.00 |
| 2 | C1-S2-C5-S6 -69°; S2-C5-S6-O7 51°; C5-S6-C9-C10 -177°; C13-C14-N15-O16 -175°; C14-N15-O16-H34 -126° | 6.95 |
| 3 | C1-S2-C5-S6 68°; S2-C5-S6-O7 -179°; C5-S6-C9-C10 53°; C13-C14-N15-O16 -175°; C14-N15-O16-H34 -114° | 9.37 |
| 4 | C1-S2-C5-S6 64°; S2-C5-S6-O7 -52°; C5-S6-C9-C10 121°; C13-C14-N15-O16 161°; C14-N15-O16-H34 109°; hydrogen bond O16-H···O3 2.03 Å | 15.07 |
| 5 | C1-S2-C5-S6 -70°; S2-C5-S6-O7 50°; C5-S6-C9-C10 -173°; C13-C14-N15-O16 166°; C14-N15-O16-H34 128° | 17.12 |